Reaction enthalpies from bond strengths, calculated (gas phase, 298.15 K, bond dissociation enthalpies in kcal/mol, ±0.6 kcal/mol)

CC(C)CNC(=O)NCCN + BrBr (bromine) -> NCCNC(=O)NCBr + CC(C)Br: ΔH -8.7 kcal/mol
  broken: C-C in CC(C)CNC(=O)NCCN 82.0, Br-Br in BrBr (bromine) 46.0
  formed: C-Br in NCCNC(=O)NCBr 65.5, C-Br in CC(C)Br 71.2